Enthalpies of isomers (computed, isolated molecules, 298.15 K, machine-learned potential, ±0.01 eV)

C6H10ClNO:

{"isomer": "COC[C@@H](C#N)CCCl", "enthalpy_above_the_lowest_of_these_ev": 0.000}
{"isomer": "C=C(C)CC(=N)OCCl", "enthalpy_above_the_lowest_of_these_ev": 0.023}
{"isomer": "COC/C=C/C=N/CCl", "enthalpy_above_the_lowest_of_these_ev": 0.993}

C9H14N4O2:

{"isomer": "C#CN1CC[C@@]2([N+](=O)[O-])CCN[C@@H]2NC1", "enthalpy_above_the_lowest_of_these_ev": 0.000}
{"isomer": "C#CN1CC[C@@]2([N+](=O)[O-])CCN[C@H]2NC1", "enthalpy_above_the_lowest_of_these_ev": 0.013}

C9H15NO:

{"isomer": "C1CC[C@@H]2N[C@@H]3OC[C@@H]3[C@H]2C1", "enthalpy_above_the_lowest_of_these_ev": 0.000}
{"isomer": "C1CC[C@@H]2N[C@H]3OC[C@@H]3[C@@H]2C1", "enthalpy_above_the_lowest_of_these_ev": 1.449}
{"isomer": "C1CC[C@@H]2N[C@@H]3OC[C@H]3[C@@H]2C1", "enthalpy_above_the_lowest_of_these_ev": 1.457}
{"isomer": "C1CC[C@@H]2N[C@@H]3OC[C@H]3[C@H]2C1", "enthalpy_above_the_lowest_of_these_ev": 1.866}

C6H9F3N2O:

{"isomer": "C=C[C@@H](N/C=C\\N)OC(F)(F)F", "enthalpy_above_the_lowest_of_these_ev": 0.000}
{"isomer": "C=C[C@@H](N/C=C/N)OC(F)(F)F", "enthalpy_above_the_lowest_of_these_ev": 0.116}